Heats of reaction (calculated, gas phase, 298.15 K, from a machine-learned potential, ±4 kJ/mol)

reaction,type,heat of reaction (kJ/mol),Gibbs energy of reaction (kJ/mol)
Clc1ccc(C2CCN=N2)cc1 + O[N+](=O)[O-] (nitric acid) ⇌ O=[N+]([O-])c1cc(C2CCN=N2)ccc1Cl + O (water),nitration of the aromatic ring with nitric acid,-97,-91